# Effects of one substituent (calculated, gas phase, 298.15 K, machine-learned potential, ±0.5 kcal/mol)

## Bond dissociation enthalpy

substituent: molecule | product | bond dissociation enthalpy (kcal/mol)
- phenyl: BrCCCCc1ccccc1 | BrCC[CH]Cc1ccccc1 + [H] | 99.2
- sulfooxy: O=S(=O)(O)OCCCCBr | O=S(=O)(O)OC[CH]CCBr + [H] | 99.5
- vinyl: C=CCCCCBr | C=CC[CH]CCBr + [H] | 99.5
- acetoxy: CC(=O)OCCCCBr | CC(=O)OC[CH]CCBr + [H] | 99.6
- trifluoromethyl: FC(F)(F)CCCCBr | FC(F)(F)C[CH]CCBr + [H] | 99.9

## Deprotonation enthalpy

substituent: molecule | product | deprotonation enthalpy (kcal/mol)
- carboxy: O=C(O)CC(=O)OP(=O)(O)O | O=C(O)[CH-]C(=O)OP(=O)(O)O | 318.5
- acetyl: CC(=O)CC(=O)OP(=O)(O)O | CC(=O)[CH-]C(=O)OP(=O)(O)O | 318.8
- 2-thienyl: O=C(Cc1cccs1)OP(=O)(O)O | O=C([CH-]c1cccs1)OP(=O)(O)O | 325.5
- bromo: O=C(CBr)OP(=O)(O)O | O=C([CH-]Br)OP(=O)(O)O | 329.4
- methylthio: CSCC(=O)OP(=O)(O)O | CS[CH-]C(=O)OP(=O)(O)O | 330.7

## Oxime formation with NO

substituent: molecule | product | reaction enthalpy (kcal/mol)
- fluoro: O=C(Cc1ccccc1)c1cccc(F)c1 | ON=C(Cc1ccccc1)c1cccc(F)c1 + O | -10.7
- mercapto: O=C(Cc1ccccc1)c1cccc(S)c1 | ON=C(Cc1ccccc1)c1cccc(S)c1 + O | -10.7
- amino: Nc1cccc(C(=O)Cc2ccccc2)c1 | Nc1cccc(C(Cc2ccccc2)=NO)c1 + O | -10.3
- vinyl: C=Cc1cccc(C(=O)Cc2ccccc2)c1 | C=Cc1cccc(C(Cc2ccccc2)=NO)c1 + O | -9.3
- hydroxymethyl: O=C(Cc1ccccc1)c1cccc(CO)c1 | OCc1cccc(C(Cc2ccccc2)=NO)c1 + O | -8.7